# Computed torsional energies of C#C/C=C/C=C/C=O (isolated molecules, the rest relaxed at each angle, atoms numbered as in the SMILES, hydrogens last, machine-learned potential, ±0.4 kJ/mol)

C5-C6-C7-O8 angle (degrees)	relative energy (kJ/mol)
0	7
15	8
30	11
45	17
60	24
75	32
90	36
105	33
120	24
135	14
150	6
165	2
180	0
195	2
210	6
225	14
240	24
255	33
270	36
285	32
300	24
315	17
330	11
345	8